Deprotonation enthalpies of C1CC2CCC2CCN1, calculated (isolated molecules, 298.15 K, ±2 kJ/mol)

ion formed: atom, deprotonation enthalpy (kJ/mol)
- C1CC2CCC2CC[N-]1: N, 1629.9